**Computed conformers (isolated molecules, atoms numbered as in the SMILES, hydrogens last, ±0.1 kcal/mol)**

CC(=O)C(O)(O)C[Si](C)(C)C:

conformer: shape, energy above the lowest (kcal/mol)
1: C1-C2-C4-O5 178°; C2-C4-O5-H15 4°; C2-C4-O6-H16 -85°; C2-C4-C7-Si8 166°; C4-C7-Si8-C9 -82°; hydrogen bond O5-H···O3 1.93 Å, 0.00
2: C1-C2-C4-O5 62°; C2-C4-O5-H15 80°; C2-C4-O6-H16 -3°; C2-C4-C7-Si8 172°; C4-C7-Si8-C9 40°; hydrogen bond O6-H···O3 1.93 Å, 0.25
3: C1-C2-C4-O5 56°; C2-C4-O5-H15 91°; C2-C4-O6-H16 -1°; C2-C4-C7-Si8 -57°; C4-C7-Si8-C9 72°; hydrogen bond O6-H···O3 1.94 Å, 0.72
4: C1-C2-C4-O5 165°; C2-C4-O5-H15 8°; C2-C4-O6-H16 82°; C2-C4-C7-Si8 172°; C4-C7-Si8-C9 -83°; hydrogen bond O5-H···O3 1.95 Å, 0.75
5: C1-C2-C4-O5 172°; C2-C4-O5-H15 2°; C2-C4-O6-H16 92°; C2-C4-C7-Si8 -55°; C4-C7-Si8-C9 78°; hydrogen bond O5-H···O3 1.95 Å, 0.75

CC(=O)C(O)(O)Cc1ccccc1:

1: C1-C2-C4-O5 62°; C2-C4-O5-H17 90°; C2-C4-O6-H18 -3°; C2-C4-C7-C8 -52°; C4-C7-C8-C9 114°; hydrogen bond O6-H···O3 1.92 Å, 0.00
2: C1-C2-C4-O5 -178°; C2-C4-O5-H17 -15°; C2-C4-O6-H18 177°; C2-C4-C7-C8 176°; C4-C7-C8-C9 84°; hydrogen bond O5-H···O3 1.99 Å, 0.17
3: C1-C2-C4-O5 151°; C2-C4-O5-H17 20°; C2-C4-O6-H18 89°; C2-C4-C7-C8 58°; C4-C7-C8-C9 -104°; hydrogen bond O5-H···O3 2.02 Å, 1.23
4: C1-C2-C4-O5 -35°; C2-C4-O5-H17 -143°; C2-C4-O6-H18 -13°; C2-C4-C7-C8 -57°; C4-C7-C8-C9 102°; hydrogen bond O6-H···O3 2.01 Å, 1.67

CC(=O)CC(O)(O)C(C)(C)C:

1: C1-C2-C4-C5 -120°; C2-C4-C5-O6 -61°; C4-C5-O6-H17 37°; C4-C5-O7-H18 -161°; C4-C5-C8-C9 -57°; hydrogen bond O6-H···O3 1.90 Å, 0.00
2: C1-C2-C4-C5 179°; C2-C4-C5-O6 -61°; C4-C5-O6-H17 61°; C4-C5-O7-H18 -60°; C4-C5-C8-C9 180°; hydrogen bond O6-H···O3 2.13 Å; hydrogen bond O7-H···O3 2.12 Å, 1.37
3: C1-C2-C4-C5 145°; C2-C4-C5-O6 49°; C4-C5-O6-H17 -31°; C4-C5-O7-H18 -91°; C4-C5-C8-C9 59°; hydrogen bond O6-H···O3 1.83 Å, 3.08

CC(=O)CC(O)(O)CNC(C)=O:

1: C1-C2-C4-C5 94°; C2-C4-C5-O6 176°; C4-C5-O6-H18 71°; C4-C5-O7-H19 155°; C4-C5-C8-N9 -76°; hydrogen bond O7-H···O12 1.90 Å; hydrogen bond N9-H···O3 2.25 Å, 0.00
2: C1-C2-C4-C5 134°; C2-C4-C5-O6 59°; C4-C5-O6-H18 -40°; C4-C5-O7-H19 164°; C4-C5-C8-N9 -64°; hydrogen bond O6-H···O3 1.87 Å, 0.15
3: C1-C2-C4-C5 114°; C2-C4-C5-O6 67°; C4-C5-O6-H18 -43°; C4-C5-O7-H19 -154°; C4-C5-C8-N9 70°; hydrogen bond O6-H···O3 2.01 Å; hydrogen bond O7-H···O12 1.98 Å, 0.85
4: C1-C2-C4-C5 140°; C2-C4-C5-O6 57°; C4-C5-O6-H18 -40°; C4-C5-O7-H19 153°; C4-C5-C8-N9 63°; hydrogen bond O6-H···O3 1.86 Å, 0.92

CC(=O)CC(O)(O)C[SiH3]:

1: C1-C2-C4-C5 122°; C2-C4-C5-O6 63°; C4-C5-O6-H15 -41°; C4-C5-O7-H16 171°; C4-C5-C8-Si9 -171°; hydrogen bond O6-H···O3 1.94 Å, 0.00
2: C1-C2-C4-C5 -133°; C2-C4-C5-O6 60°; C4-C5-O6-H15 -170°; C4-C5-O7-H16 42°; C4-C5-C8-Si9 75°; hydrogen bond O7-H···O3 1.89 Å, 0.55
3: C1-C2-C4-C5 122°; C2-C4-C5-O6 -56°; C4-C5-O6-H15 164°; C4-C5-O7-H16 -39°; C4-C5-C8-Si9 77°; hydrogen bond O7-H···O3 1.93 Å, 0.73
4: C1-C2-C4-C5 176°; C2-C4-C5-O6 -60°; C4-C5-O6-H15 62°; C4-C5-O7-H16 -59°; C4-C5-C8-Si9 76°; hydrogen bond O6-H···O3 2.18 Å; hydrogen bond O7-H···O3 2.14 Å, 1.52
5: C1-C2-C4-C5 162°; C2-C4-C5-O6 176°; C4-C5-O6-H15 -164°; C4-C5-O7-H16 -60°; C4-C5-C8-Si9 -58°; hydrogen bond O7-H···O3 2.04 Å, 3.09

CC(=O)CC(O)(O)Cc1ccc(C#N)cc1:

1: C1-C2-C4-C5 125°; C2-C4-C5-O6 62°; C4-C5-O6-H22 -42°; C4-C5-O7-H23 171°; C4-C5-C8-C9 175°; hydrogen bond O6-H···O3 1.92 Å, 0.00
2: C1-C2-C4-C5 127°; C2-C4-C5-O6 60°; C4-C5-O6-H22 -39°; C4-C5-O7-H23 163°; C4-C5-C8-C9 -56°; hydrogen bond O6-H···O3 1.88 Å, 0.10
3: C1-C2-C4-C5 124°; C2-C4-C5-O6 -59°; C4-C5-O6-H22 156°; C4-C5-O7-H23 -38°; C4-C5-C8-C9 54°; hydrogen bond O7-H···O3 1.90 Å, 0.77
4: C1-C2-C4-C5 -180°; C2-C4-C5-O6 -62°; C4-C5-O6-H22 59°; C4-C5-O7-H23 -62°; C4-C5-C8-C9 54°; hydrogen bond O6-H···O3 2.15 Å; hydrogen bond O7-H···O3 2.17 Å, 1.10